Heats of reaction, calculated (gas phase, 298.15 K, ±0.6 kcal/mol)

reaction                                                                                   reaction enthalpy (kcal/mol)  ΔG (kcal/mol)
CN(C)N1CCC(Cc2ccccc2)CC1=O + ClCl = CN(C)N1CCC(Cc2ccc(Cl)cc2)CC1=O + Cl                    -28.9                         -27.8
CN(C)N1CCC(Cc2ccccc2)CC1=O + ClCl = CN(C)N1C(=O)CC(Cc2ccccc2)CC1Cl + Cl                    -33.0                         -31.9
CN(C)N1CCC(Cc2ccccc2)CC1=O + O[N+](=O)[O-] = CN(C)N1CCC(Cc2ccc([N+](=O)[O-])cc2)CC1=O + O  -30.6                         -29.0
CN(C)N1CCC(Cc2ccccc2)CC1=O + C = CC1CCN(N(C)C)C(=O)C1 + Cc1ccccc1                          3.4                           0.0
CN(C)N1CCC(Cc2ccccc2)CC1=O + O[N+](=O)[O-] = CN(C)N1CCC(Cc2ccccc2[N+](=O)[O-])CC1=O + O    -28.1                         -26.1
CN(C)N1CCC(Cc2ccccc2)CC1=O + ClCl = CN(C)N1CCC(Cc2ccccc2Cl)CC1=O + Cl                      -30.0                         -29.1
CN(C)N1CCC(Cc2ccccc2)CC1=O + ClCl = CN(C)N1CCC(C(Cl)c2ccccc2)CC1=O + Cl                    -29.6                         -28.8
CCc1nscc1CCl + O = CCc1nscc1CO + Cl                                                        5.6                           6.1
CCc1nscc1CCl + ClCl = ClCCc1nscc1CCl + Cl                                                  -29.4                         -28.5
CCc1nscc1CCl + ClCl = CCc1nsc(Cl)c1CCl + Cl                                                -26.0                         -25.5
CCc1nscc1CCl + O[N+](=O)[O-] = CCc1nsc([N+](=O)[O-])c1CCl + O                              -22.8                         -21.2
CCc1nscc1CCl + C = CC + Cc1nscc1CCl                                                        2.2                           1.1
CCc1nscc1CCl + ClCl = CCc1nscc1C(Cl)Cl + Cl                                                -25.2                         -24.2
CS(=O)(=O)CCCC#N + ClCl = CS(=O)(=O)C(Cl)CCC#N + Cl                                        -24.4                         -24.2
CS(=O)(=O)CCCC#N + ClCl = CS(=O)(=O)CCC(Cl)C#N + Cl                                        -23.7                         -23.1
CS(=O)(=O)CCCC#N + C = CC#N + CCCS(C)(=O)=O                                                2.0                           0.1
CS(=O)(=O)CCCC#N + C = CCCC#N + CS(C)(=O)=O                                                2.8                           0.7
CS(=O)(=O)CCCC#N + O = CS(=O)(=O)CCCC(N)=O                                                 -19.8                         -7.9
COCc1cccc(OOC)c1 + O[N+](=O)[O-] = COCc1ccc([N+](=O)[O-])c(OOC)c1 + O                      -24.6                         -22.8
COCc1cccc(OOC)c1 + [H][H] = CO + COCc1cccc(O)c1                                            -70.8                         -74.2
COCc1cccc(OOC)c1 + ClCl = COCc1cccc(OOCCl)c1 + Cl                                          -30.0                         -28.8
COCc1cccc(OOC)c1 + O[N+](=O)[O-] = COCc1cccc(OOC)c1[N+](=O)[O-] + O                        -23.9                         -22.3
COCc1cccc(OOC)c1 + ClCl = COCc1cccc(OOC)c1Cl + Cl                                          -27.4                         -26.9
COCc1cccc(OOC)c1 + ClCl = COOc1cccc(COCCl)c1 + Cl                                          -32.8                         -31.8
COCc1cccc(OOC)c1 + ClCl = COCc1cc(OOC)ccc1Cl + Cl                                          -29.4                         -29.0
COCc1cccc(OOC)c1 + C = COC + COOc1cccc(C)c1                                                4.6                           2.2
O=C(CCl)CC(F)(F)F + C#N = N#CC(O)(CCl)CC(F)(F)F                                            -11.5                         0.3
O=C(CCl)CC(F)(F)F + C = CC(=O)CCl + CC(F)(F)F                                              -3.4                          -5.4
O=C(CCl)CC(F)(F)F + ClCl = O=C(CCl)C(Cl)C(F)(F)F + Cl                                      -21.7                         -20.9
O=C(CCl)CC(F)(F)F + [H][H] = OC(CCl)CC(F)(F)F                                              -20.6                         -11.5
O=C(CCl)CC(F)(F)F + CN = CN=C(CCl)CC(F)(F)F + O                                            -3.8                          -2.7
O=C(CCl)CC(F)(F)F + O = OC(O)(CCl)CC(F)(F)F                                                -8.6                          3.5
O=C(CCl)CC(F)(F)F + NO = ON=C(CCl)CC(F)(F)F + O                                            -13.0                         -11.3
O=C(CCl)CC(F)(F)F + CO = COC(O)(CCl)CC(F)(F)F                                              -12.6                         1.2
O=C(OCCl)OC[N+](=O)[O-] + ClCl = O=C(OC[N+](=O)[O-])OC(Cl)Cl + Cl                          -24.0                         -23.3
O=C(OCCl)OC[N+](=O)[O-] + O = O=C(O)OC[N+](=O)[O-] + OCCl                                  0.2                           -1.4
O=C(OCCl)OC[N+](=O)[O-] + 3 [H][H] = NCOC(=O)OCCl + 2 O                                    -112.4                        -109.5
O=C(OCCl)OC[N+](=O)[O-] + ClCl = O=C(OCCl)OC(Cl)[N+](=O)[O-] + Cl                          -22.1                         -21.4
O=C(OCCl)OC[N+](=O)[O-] + O = O=C(O)OCCl + O=[N+]([O-])CO                                  -1.0                          -2.8
O=C(OCCl)OC[N+](=O)[O-] + O = O=C(OCO)OC[N+](=O)[O-] + Cl                                  -3.3                          -2.4